**Electron affinities of radicals (calculated, gas phase, 298.15 K, ±0.5 kcal/mol)**

| radical | anion | electron affinity (kcal/mol) |
| --- | --- | --- |
| CO[C](C=O)Cc1ccc(F)cc1 | CO[C-](C=O)Cc1ccc(F)cc1 | 39.3 |
| COCC([CH]C(=O)O)C=O | COCC(C=O)[CH-]C(=O)O | 49.8 |
| COC[C](C=O)CC(=O)O | COC[C-](C=O)CC(=O)O | 67.4 |
| COCC(C=O)CC([O])=O | COCC(C=O)CC(=O)[O-] | 86.8 |